Bond dissociation enthalpies (computed, gas phase, 298.15 K, some bonds left out, ±0.4 kcal/mol)

C=CCNC=CC(C)=O:

bond: radicals formed; bond dissociation enthalpy (kcal/mol)
C-H: C=CCNC=[C]C(C)=O + hydrogen atom ([H]); 115.1
C-H: [CH]=CCNC=CC(C)=O + hydrogen atom ([H]); 112.0
C-N: C=CC[NH] + [CH]=CC(C)=O; 109.3
C-H: C=[C]CNC=CC(C)=O + hydrogen atom ([H]); 108.7
C-H: C=CCN[C]=CC(C)=O + hydrogen atom ([H]); 108.6
C-C: [CH]=CNCC=C + acetyl radical (C[C]=O); 106.4
C-H: [CH2]C(=O)C=CNCC=C + hydrogen atom ([H]); 95.6
N-H: C=CC[N]C=CC(C)=O + hydrogen atom ([H]); 93.0
C-C: vinyl radical ([CH]=C) + [CH2]NC=CC(C)=O; 90.5
C-C: C=CCNC=C[C]=O + methyl radical ([CH3]); 87.0
C-H: C=C[CH]NC=CC(C)=O + hydrogen atom ([H]); 77.2
C-N: allyl radical ([CH2]C=C) + CC(=O)C=C[NH]; 64.2

N=CC=CS:

C-H: N=C[C]=CS + hydrogen atom ([H]); 108.9
C-C: [CH]=N + [CH]=CS; 105.4
C-H: N=[C]C=CS + hydrogen atom ([H]); 96.8
N-H: [N]=CC=CS + hydrogen atom ([H]); 91.1
C-S: [CH]=CC=N + sulfanyl radical ([SH]); 89.2
S-H: N=CC=C[S] + hydrogen atom ([H]); 80.1

CCc1ccnc(N)c1:

C-H: CCc1[c]cnc(N)c1 + hydrogen atom ([H]); 114.4
C-H: CCc1[c]c(N)ncc1 + hydrogen atom ([H]); 112.9
C-H: CCc1c[c]nc(N)c1 + hydrogen atom ([H]); 107.5
C-N: CCc1c[c]ncc1 + amino radical ([NH2]); 104.9
C-C: ethyl radical ([CH2]C) + Nc1c[c]ccn1; 102.2
C-H: [CH2]Cc1ccnc(N)c1 + hydrogen atom ([H]); 101.7
N-H: CCc1ccnc([NH])c1 + hydrogen atom ([H]); 94.8
C-H: C[CH]c1ccnc(N)c1 + hydrogen atom ([H]); 88.5
C-C: methyl radical ([CH3]) + [CH2]c1ccnc(N)c1; 79.0

CC(=O)NCN=[N+]=[N-]:

N-H: CC(=O)[N]CN=[N+]=[N-] + hydrogen atom ([H]); 109.0
C-H: [CH2]C(=O)NCN=[N+]=[N-] + hydrogen atom ([H]); 96.8
C-N: acetyl radical (C[C]=O) + [N-]=[N+]=NC[NH]; 94.9
C-C: methyl radical ([CH3]) + [N-]=[N+]=NCN[C]=O; 89.5
C-H: CC(=O)N[CH]N=[N+]=[N-] + hydrogen atom ([H]); 87.6
C-N: CC([NH])=O + [CH2]N=[N+]=[N-]; 86.8
C-N: [CH2]NC(C)=O + [N]=[N+]=[N-]; 65.3

COC1OC1CCl:

C-H: CO[C]1OC1CCl + hydrogen atom ([H]); 102.7
C-H: COC1O[C]1CCl + hydrogen atom ([H]); 101.3
C-H: [CH2]OC1OC1CCl + hydrogen atom ([H]); 98.3
C-O: methoxy radical (C[O]) + ClCC1[CH]O1; 96.6
C-H: COC1OC1[CH]Cl + hydrogen atom ([H]); 95.7
C-C: COC1[CH]O1 + [CH2]Cl; 93.4
C-Cl: [CH2]C1OC1OC + chlorine atom ([Cl]); 81.2

C=C(C)[SiH3]:

C-H: [CH]=C(C)[SiH3] + hydrogen atom ([H]); 108.3
C-Si: C=[C]C + [SiH3]; 93.0
C-C: C=[C][SiH3] + methyl radical ([CH3]); 92.9
Si-H: C=C(C)[SiH2] + hydrogen atom ([H]); 90.6
C-H: [CH2]C(=C)[SiH3] + hydrogen atom ([H]); 88.5